Isomers, calculated (isolated molecules, 298.15 K)

C11H18FNO2S2 (±0.3 kcal/mol)

isomer                               ΔH relative to the lowest isomer listed (kcal/mol)
O=C(C1CCSCC1)[C@@H]1SCCCN[C@]1(O)F   0.0
O=C(C1CCSCC1)[C@@H]1SCCCN[C@@]1(O)F  0.2

C14H17N7 (±0.3 kcal/mol)

isomer                                                         ΔH relative to the lowest isomer listed (kcal/mol)
c1nc2c(c3[nH]nnc13)C[C@@H](/N=N/[C@H]1[C@@H]3CCCN[C@@H]31)C2   0.0
c1nc2c(c3[nH]nnc13)C[C@@H](/N=N/[C@@H]1[C@@H]3CCCN[C@@H]31)C2  2.0
c1nc2c(c3[nH]nnc13)C[C@@H](/N=N/[C@@H]1[C@@H]3CCCN[C@H]31)C2   32.1
c1nc2c(c3[nH]nnc13)C[C@@H](/N=N/[C@H]1[C@@H]3CCCN[C@H]31)C2    33.0

C5H9NO2Si (±0.19 kcal/mol)

isomer                 ΔH relative to the lowest isomer listed (kcal/mol)
C=C/C=N/OC(=O)C[SiH3]  0.0
C=C/C=N\OC(=O)C[SiH3]  0.7

C7H14O2S (±0.5 kcal/mol)

isomer                    ΔH relative to the lowest isomer listed (kcal/mol)
CS[C@@H](C)CCOC(C)=O      0.0
CO[C@@H]1CCC[C@@H](SC)O1  19.5
C=CCCOCOCSC               43.5